## Conformers, computed (gas phase, atoms numbered as in the SMILES, hydrogens last, from a machine-learned potential, ±0.004 eV)

### COC(=O)c1nc(C(=O)O)co1

{"conformer": "1", "shape": "C1-O2-C3-O4 0°; O2-C3-C5-N6 0°; N6-C7-C8-O9 -180°; C7-C8-O10-H16 0°; hydrogen bond O10-H···N6 2.15 Å", "relative_energy_ev": 0.000}
{"conformer": "2", "shape": "C1-O2-C3-O4 0°; O2-C3-C5-N6 180°; N6-C7-C8-O9 180°; C7-C8-O10-H16 0°; hydrogen bond O10-H···N6 2.15 Å", "relative_energy_ev": 0.019}
{"conformer": "3", "shape": "C1-O2-C3-O4 0°; O2-C3-C5-N6 0°; N6-C7-C8-O9 -180°; C7-C8-O10-H16 -180°", "relative_energy_ev": 0.030}
{"conformer": "4", "shape": "C1-O2-C3-O4 0°; O2-C3-C5-N6 0°; N6-C7-C8-O9 1°; C7-C8-O10-H16 -180°", "relative_energy_ev": 0.049}
{"conformer": "5", "shape": "C1-O2-C3-O4 0°; O2-C3-C5-N6 -180°; N6-C7-C8-O9 179°; C7-C8-O10-H16 -180°", "relative_energy_ev": 0.063}

17
COC(=O)c1nc(C(=O)O)co1 conformer 1, 0.000 eV
C -3.1654 -1.0372 -1.1077
O -1.9775 -0.4866 -0.5170
C -0.8502 -0.9697 -1.0257
O -0.7614 -1.7915 -1.8975
C 0.3310 -0.3539 -0.3701
N 0.3743 0.5324 0.5707
C 1.7265 0.7339 0.7834
C 2.2202 1.6922 1.7951
O 3.3842 1.8918 2.0006
O 1.2454 2.3214 2.4652
C 2.4291 -0.0606 -0.0605
O 1.5432 -0.7622 -0.8041
H -3.1898 -2.1132 -0.9612
H -3.1883 -0.8174 -2.1713
H -3.9891 -0.5571 -0.5946
H 0.3937 2.0039 2.1316
H 3.4744 -0.2261 -0.2368

17
COC(=O)c1nc(C(=O)O)co1 conformer 2, 0.019 eV
C 1.8780 -0.0286 -3.1595
O 1.4557 -0.3336 -1.8210
C 0.3997 0.3674 -1.4152
O -0.1884 1.1923 -2.0571
C 0.0160 0.0010 -0.0275
N -0.9604 0.4999 0.6562
C -0.8997 -0.1637 1.8677
C -1.8617 0.1136 2.9554
O -1.8382 -0.4511 4.0128
O -2.7655 1.0541 2.6530
C 0.1323 -1.0412 1.8420
O 0.7280 -0.9440 0.6302
H 1.0742 -0.2383 -3.8594
H 2.1558 1.0189 -3.2322
H 2.7304 -0.6701 -3.3441
H -2.5919 1.3667 1.7532
H 0.5358 -1.7434 2.5456

17
COC(=O)c1nc(C(=O)O)co1 conformer 3, 0.030 eV
C -1.7391 3.1652 0.4133
O -1.2474 1.8281 0.2427
C 0.0770 1.7409 0.2120
O 0.8474 2.6584 0.3124
C 0.5130 0.3336 0.0333
N -0.2043 -0.7338 -0.0844
C 0.7303 -1.7443 -0.2239
C 0.4236 -3.1728 -0.3921
O 1.2744 -4.0194 -0.5040
O -0.8901 -3.4246 -0.4071
C 1.9767 -1.2071 -0.1805
O 1.8529 0.1257 -0.0155
H -2.8179 3.0740 0.4217
H -1.3767 3.5799 1.3496
H -1.4085 3.7927 -0.4098
H -0.9779 -4.3796 -0.5199
H 2.9663 -1.6168 -0.2478

17
COC(=O)c1nc(C(=O)O)co1 conformer 4, 0.049 eV
C 0.6652 3.5850 -0.7826
O 0.3329 2.1903 -0.7227
C 0.5333 1.6386 0.4672
O 0.9495 2.2000 1.4457
C 0.1739 0.1982 0.4528
N -0.2745 -0.5197 -0.5214
C -0.4268 -1.7753 0.0377
C -0.9227 -2.9307 -0.7263
O -1.2301 -2.9238 -1.8845
O -0.9891 -4.0279 0.0609
C -0.0510 -1.7297 1.3421
O 0.3377 -0.4685 1.6236
H 0.4681 3.8814 -1.8052
H 1.7116 3.7308 -0.5300
H 0.0454 4.1465 -0.0890
H -1.3160 -4.7412 -0.5010
H -0.0076 -2.4540 2.1327

### COC(=O)c1nc(C(C)C)co1

{"conformer": "1", "shape": "C1-O2-C3-O4 0°; O2-C3-C5-N6 0°; N6-C7-C8-C9 -62°", "relative_energy_ev": 0.000}
{"conformer": "2", "shape": "C1-O2-C3-O4 0°; O2-C3-C5-N6 -180°; N6-C7-C8-C9 -61°", "relative_energy_ev": 0.025}
{"conformer": "3", "shape": "C1-O2-C3-O4 0°; O2-C3-C5-N6 0°; N6-C7-C8-C9 118°", "relative_energy_ev": 0.071}
{"conformer": "4", "shape": "C1-O2-C3-O4 0°; O2-C3-C5-N6 -180°; N6-C7-C8-C9 -118°", "relative_energy_ev": 0.097}
{"conformer": "5", "shape": "C1-O2-C3-O4 171°; O2-C3-C5-N6 -19°; N6-C7-C8-C9 -62°", "relative_energy_ev": 0.297}